Binding of pairs of molecules (computed, isolated molecules, best geometry found, against the relaxed molecules far apart, ±0.4 kJ/mol)

{"pair": "phenol, Oc1ccccc1 with nitrogen, N#N", "binding_energy_kj_per_mol": 7}
{"pair": "ethylene oxide, C1CO1 with cyclopentadiene, C1=CCC=C1", "binding_energy_kj_per_mol": 16}
{"pair": "C=CCCC=S with thiophene, c1ccsc1", "binding_energy_kj_per_mol": 17}
{"pair": "OCCC1C=C1 with methanol, CO", "binding_energy_kj_per_mol": 23}
{"pair": "CNC(=O)C[SiH3] with chlorobenzene, Clc1ccccc1", "binding_energy_kj_per_mol": 27}
{"pair": "COCB(C)C with hydrogen fluoride, F", "binding_energy_kj_per_mol": 47}